# Conformers of NC[C@H]1C[C@H](S)CC[C@H]1CO, computed (isolated molecules, atoms numbered as in the SMILES, hydrogens last, from a machine-learned potential, ±0.1 kcal/mol)

conformer: shape, ΔE (kcal/mol)
1: H12-N1-C2-C3 -161°; N1-C2-C3-C4 178°; C4-C5-S6-H20 -60°; C8-C9-C10-O11 -157°; C9-C10-O11-H28 180°; C2 on C3 equatorial; S6 on C5 axial; C10 on C9 axial; hydrogen bond N1-H···O11 2.25 Å, 0.00
2: H12-N1-C2-C3 -175°; N1-C2-C3-C4 67°; C4-C5-S6-H20 177°; C8-C9-C10-O11 -56°; C9-C10-O11-H28 -62°; C2 on C3 equatorial; S6 on C5 axial; C10 on C9 axial, 0.90
3: H12-N1-C2-C3 -176°; N1-C2-C3-C4 64°; C4-C5-S6-H20 176°; C8-C9-C10-O11 -160°; C9-C10-O11-H28 179°; C2 on C3 equatorial; S6 on C5 axial; C10 on C9 axial, 1.44
4: H12-N1-C2-C3 62°; N1-C2-C3-C4 179°; C4-C5-S6-H20 -64°; C8-C9-C10-O11 -61°; C9-C10-O11-H28 69°; C2 on C3 equatorial; S6 on C5 axial; C10 on C9 axial, 1.55
5: H12-N1-C2-C3 58°; N1-C2-C3-C4 -56°; C4-C5-S6-H20 -66°; C8-C9-C10-O11 -168°; C9-C10-O11-H28 -79°; hydrogen bond O11-H···N1 1.89 Å, 1.77